**Calculated bonds broken and formed (isolated molecules, 298.15 K, bond dissociation enthalpies in kJ/mol, from a machine-learned potential, ±2 kJ/mol)**

COP(=O)(OC)OCCO + CCl → COP(=O)(OC)OC + OCCCl
Broken: O-C in COP(=O)(OC)OCCO 401.0, C-Cl in CCl 349.7
Formed: O-C in COP(=O)(OC)OC 376.0, C-Cl in OCCCl 360.0
ΔH = 750.7 - 736.0 = 14.7 kJ/mol